## Computed electron affinities of radicals (gas phase, 298.15 K, ±2 kJ/mol)

radical: anion, electron affinity (kJ/mol)
C=CCC1=CC(C[NH])C1: C=CCC1=CC(C[NH-])C1, 77